Bond lengths and angles (calculated, isolated molecules, atoms numbered as in the SMILES, hydrogens last):

**C[Si](C)(C)[C@H]1C[C@H]1/C=C/C(N)=O**

bond	length (Å)
C1-Si2	1.869
Si2-C3	1.869
Si2-C4	1.866
Si2-C5	1.871
C5-C6	1.506
C6-C7	1.505
C7-C8	1.463
C8=C9	1.336
C9-C10	1.483
C10-N11	1.363
C10=O12	1.219
C7-C5	1.530
C1-H13	1.091
C1-H14	1.092
C1-H15	1.090
C3-H16	1.091
C3-H17	1.091
C3-H18	1.091
C4-H19	1.091
C4-H20	1.091
C4-H21	1.091
C5-H22	1.086
C6-H23	1.081
C6-H24	1.080
C7-H25	1.082
C8-H26	1.085
C9-H27	1.084
N11-H28	1.003
N11-H29	1.001

angle	value (degrees)
C1-Si2-C3	108.7
C1-Si2-C4	110.0
C1-Si2-C5	111.6
C3-Si2-C4	109.9
C3-Si2-C5	106.5
C4-Si2-C5	110.1
Si2-C5-C6	123.4
Si2-C5-C7	124.8
C6-C5-C7	59.4
C5-C6-C7	61.1
C6-C7-C8	119.4
C6-C7-C5	59.5
C8-C7-C5	119.5
C7-C8-C9	125.4

**C[Si](C)(C)[C@H]1C[C@@H]1/C=C/C(N)=O**

bond	length (Å)
C1-Si2	1.868
Si2-C3	1.867
Si2-C4	1.870
Si2-C5	1.860
C5-C6	1.505
C6-C7	1.505
C7-C8	1.463
C8=C9	1.336
C9-C10	1.483
C10-N11	1.364
C10=O12	1.218
C7-C5	1.526
C1-H13	1.091
C1-H14	1.091
C1-H15	1.091
C3-H16	1.091
C3-H17	1.091
C3-H18	1.091
C4-H19	1.091
C4-H20	1.091
C4-H21	1.091
C5-H22	1.086
C6-H23	1.081
C6-H24	1.080
C7-H25	1.082
C8-H26	1.086
C9-H27	1.084
N11-H28	1.003
N11-H29	1.001

angle	value (degrees)
C1-Si2-C3	109.9
C1-Si2-C4	109.6
C1-Si2-C5	109.2
C3-Si2-C4	109.9
C3-Si2-C5	109.0
C4-Si2-C5	109.2
Si2-C5-C6	121.7
Si2-C5-C7	120.5
C6-C5-C7	59.6
C5-C6-C7	60.9
C6-C7-C8	118.4
C6-C7-C5	59.5
C8-C7-C5	118.1
C7-C8-C9	125.2

**C[Si](C)(C)[C@H]1C[C@@H]1/C=C\C(N)=O**

bond	length (Å)
C1-Si2	1.869
Si2-C3	1.868
Si2-C4	1.866
Si2-C5	1.861
C5-C6	1.503
C6-C7	1.504
C7-C8	1.462
C8=C9	1.342
C9-C10	1.481
C10-N11	1.366
C10=O12	1.220
C7-C5	1.531
C1-H13	1.091
C1-H14	1.091
C1-H15	1.091
C3-H16	1.091
C3-H17	1.091
C3-H18	1.091
C4-H19	1.091
C4-H20	1.091
C4-H21	1.091
C5-H22	1.086
C6-H23	1.081
C6-H24	1.081
C7-H25	1.078
C8-H26	1.087
C9-H27	1.083
N11-H28	1.001
N11-H29	1.003

angle	value (degrees)
C1-Si2-C3	109.7
C1-Si2-C4	110.4
C1-Si2-C5	109.5
C3-Si2-C4	109.8
C3-Si2-C5	109.1
C4-Si2-C5	108.3
Si2-C5-C6	123.0
Si2-C5-C7	117.6
C6-C5-C7	59.5
C5-C6-C7	61.2
C6-C7-C8	118.3
C6-C7-C5	59.3
C8-C7-C5	116.8
C7-C8-C9	127.9

**CS(=O)(=O)CCCc1ccc([N+](=O)[O-])cc1**

bond	length (Å)
C1-S2	1.766
S2=O3	1.434
S2=O4	1.437
S2-C5	1.780
C5-C6	1.526
C6-C7	1.533
C7-C8	1.504
C8:C9	1.396
C9:C10	1.390
C10:C11	1.385
C11-N12	1.467
N12=O13	1.222
N12-O14	1.223
C11:C15	1.387
C15:C16	1.387
C16:C8	1.397
C1-H17	1.087
C1-H18	1.086
C1-H19	1.088
C5-H20	1.091
C5-H21	1.090
C6-H22	1.090
C6-H23	1.092
C7-H24	1.091
C7-H25	1.088
C9-H26	1.081
C10-H27	1.078
C15-H28	1.078
C16-H29	1.082

angle	value (degrees)
C1-S2-O3	108.4
C1-S2-O4	107.7
C1-S2-C5	103.1
O3-S2-O4	119.5
O3-S2-C5	108.0
O4-S2-C5	109.0
S2-C5-C6	111.8
C5-C6-C7	114.8
C6-C7-C8	112.5
C7-C8-C9	120.8
C7-C8-C16	120.2
C9-C8-C16	118.9
C8-C9-C10	120.8
C9-C10-C11	118.6

**CS(=O)(=O)COCOCC(=O)O**

bond	length (Å)
C1-S2	1.764
S2=O3	1.433
S2=O4	1.435
S2-C5	1.794
C5-O6	1.399
O6-C7	1.419
C7-O8	1.398
O8-C9	1.402
C9-C10	1.514
C10=O11	1.199
C10-O12	1.347
C1-H13	1.087
C1-H14	1.086
C1-H15	1.086
C5-H16	1.092
C5-H17	1.088
C7-H18	1.087
C7-H19	1.086
C9-H20	1.093
C9-H21	1.088
O12-H22	0.965

angle	value (degrees)
C1-S2-O3	109.1
C1-S2-O4	108.0
C1-S2-C5	103.1
O3-S2-O4	120.5
O3-S2-C5	106.6
O4-S2-C5	108.1
S2-C5-O6	111.7
C5-O6-C7	113.8
O6-C7-O8	111.3
C7-O8-C9	114.0
O8-C9-C10	112.8
C9-C10-O11	126.3
C9-C10-O12	110.0
O11-C10-O12	123.7

**CC(=O)N[C@H](N)OC(=O)c1cnn(C#N)c1C(N)=O**

bond	length (Å)
C1-C2	1.506
C2=O3	1.216
C2-N4	1.372
N4-C5	1.424
C5-N6	1.402
C5-O7	1.497
O7-C8	1.326
C8=O9	1.220
C8-C10	1.469
C10:C11	1.417
C11:N12	1.314
N12:N13	1.364
N13-C14	1.357
C14#N15	1.156
N13:C16	1.367
C16-C17	1.498
C17-N18	1.341
C17=O19	1.217
C16:C10	1.387
C1-H20	1.087
C1-H21	1.085
C1-H22	1.090
N4-H23	1.005
C5-H24	1.085
N6-H25	1.008
N6-H26	1.011
C11-H27	1.076
N18-H28	1.004
N18-H29	1.012

angle	value (degrees)
C1-C2-O3	122.6
C1-C2-N4	114.7
O3-C2-N4	122.6
C2-N4-C5	123.3
N4-C5-N6	113.1
N4-C5-O7	109.1
N6-C5-O7	109.4
C5-O7-C8	115.4
O7-C8-O9	123.2
O7-C8-C10	111.1
O9-C8-C10	125.7
C8-C10-C11	124.2
C8-C10-C16	130.6
C11-C10-C16	105.3